Effects of one substituent, computed (isolated molecules, 298.15 K, machine-learned potential, ±0.5 kcal/mol)

Bond dissociation enthalpy:

| substituent | molecule | product | bond dissociation enthalpy (kcal/mol) |
| --- | --- | --- | --- |
| carbamoyl | N#Cc1cccc(C(N)=O)c1 | N#Cc1[c]c(C(N)=O)ccc1 + [H] | 112.6 |
| isopropyl | CC(C)c1cccc(C#N)c1 | CC(C)c1[c]c(C#N)ccc1 + [H] | 113.8 |
| cyclobutyl | N#Cc1cccc(C2CCC2)c1 | N#Cc1[c]c(C2CCC2)ccc1 + [H] | 113.8 |
| cyclopropyl | N#Cc1cccc(C2CC2)c1 | N#Cc1[c]c(C2CC2)ccc1 + [H] | 113.9 |
| 4-fluorophenyl | N#Cc1cccc(-c2ccc(F)cc2)c1 | N#Cc1[c]c(-c2ccc(F)cc2)ccc1 + [H] | 114.4 |
| phenyl | N#Cc1cccc(-c2ccccc2)c1 | N#Cc1[c]c(-c2ccccc2)ccc1 + [H] | 114.4 |
| mercapto | N#Cc1cccc(S)c1 | N#Cc1[c]c(S)ccc1 + [H] | 114.6 |
| methoxycarbonyl | COC(=O)c1cccc(C#N)c1 | COC(=O)c1[c]c(C#N)ccc1 + [H] | 115.6 |
| trifluoromethoxy | N#Cc1cccc(OC(F)(F)F)c1 | N#Cc1[c]c(OC(F)(F)F)ccc1 + [H] | 115.9 |
| methylsulfonyl | CS(=O)(=O)c1cccc(C#N)c1 | CS(=O)(=O)c1[c]c(C#N)ccc1 + [H] | 116.1 |
| cyano | N#Cc1cccc(C#N)c1 | N#Cc1[c]c(C#N)ccc1 + [H] | 116.5 |
| nitro | N#Cc1cccc([N+](=O)[O-])c1 | N#Cc1[c]c([N+](=O)[O-])ccc1 + [H] | 117.6 |

| substituent | molecule | product | bond dissociation enthalpy (kcal/mol) |
| --- | --- | --- | --- |
| H | COc1ccncc1 | COc1c[c]ncc1 + [H] | 107.0 |
| cyclopropyl | COc1ccncc1C1CC1 | COc1c[c]ncc1C1CC1 + [H] | 107.0 |
| acetamido | COc1ccncc1NC(C)=O | COc1c[c]ncc1NC(C)=O + [H] | 107.2 |
| phenyl | COc1ccncc1-c1ccccc1 | COc1c[c]ncc1-c1ccccc1 + [H] | 107.3 |
| methoxycarbonyl | COC(=O)c1cnccc1OC | COC(=O)c1cn[c]cc1OC + [H] | 107.4 |
| dimethylamino | COc1ccncc1N(C)C | COc1c[c]ncc1N(C)C + [H] | 107.4 |
| ethynyl | C#Cc1cnccc1OC | C#Cc1cn[c]cc1OC + [H] | 107.4 |
| carbamoyl | COc1ccncc1C(N)=O | COc1c[c]ncc1C(N)=O + [H] | 107.5 |
| methylthio | COc1ccncc1SC | COc1c[c]ncc1SC + [H] | 107.5 |
| bromo | COc1ccncc1Br | COc1c[c]ncc1Br + [H] | 107.7 |
| cyano | COc1ccncc1C#N | COc1c[c]ncc1C#N + [H] | 107.7 |
| nitro | COc1ccncc1[N+](=O)[O-] | COc1c[c]ncc1[N+](=O)[O-] + [H] | 108.0 |

Hydration of the carbonyl group with O:

| substituent | molecule | product | reaction enthalpy (kcal/mol) |
| --- | --- | --- | --- |
| trifluoromethoxy | C=C(C)CC(C=O)OC(F)(F)F | C=C(C)CC(OC(F)(F)F)C(O)O | -9.4 |
| cyclopropyl | C=C(C)CC(C=O)C1CC1 | C=C(C)CC(C(O)O)C1CC1 | -8.8 |
| propargyl | C#CCC(C=O)CC(=C)C | C#CCC(CC(=C)C)C(O)O | -8.5 |
| 4-pyridyl | C=C(C)CC(C=O)c1ccncc1 | C=C(C)CC(c1ccncc1)C(O)O | -8.1 |
| H | C=C(C)CCC=O | C=C(C)CCC(O)O | -7.7 |
| 4-methylphenyl | C=C(C)CC(C=O)c1ccc(C)cc1 | C=C(C)CC(c1ccc(C)cc1)C(O)O | -7.3 |